Computed conformers (gas phase, atoms numbered as in the SMILES, hydrogens last, machine-learned potential, ±0.004 eV)

CCCNS(=O)(=O)c1ccccc1

conformer: shape | energy above the lowest (eV)
- 1: C1-C2-C3-N4 65°; C2-C3-N4-S5 -162°; C3-N4-S5-O6 -177°; N4-S5-C8-C9 90° | 0.000
- 2: C1-C2-C3-N4 62°; C2-C3-N4-S5 163°; C3-N4-S5-O6 -53°; N4-S5-C8-C9 -92° | 0.005
- 3: C1-C2-C3-N4 59°; C2-C3-N4-S5 77°; C3-N4-S5-O6 20°; N4-S5-C8-C9 -67° | 0.031
- 4: C1-C2-C3-N4 -66°; C2-C3-N4-S5 156°; C3-N4-S5-O6 31°; N4-S5-C8-C9 108° | 0.034
- 5: C1-C2-C3-N4 180°; C2-C3-N4-S5 -175°; C3-N4-S5-O6 -163°; N4-S5-C8-C9 73° | 0.038

CCNS(=O)(=O)c1cccc(C)c1

- 1: C1-C2-N3-S4 -170°; C2-N3-S4-O5 52°; N3-S4-C7-C8 -85° | 0.000
- 2: C1-C2-N3-S4 -171°; C2-N3-S4-O5 -176°; N3-S4-C7-C8 92° | 0.001
- 3: C1-C2-N3-S4 171°; C2-N3-S4-O5 -52°; N3-S4-C7-C8 -92° | 0.001
- 4: C1-C2-N3-S4 176°; C2-N3-S4-O5 164°; N3-S4-C7-C8 110° | 0.038
- 5: C1-C2-N3-S4 -83°; C2-N3-S4-O5 157°; N3-S4-C7-C8 -79° | 0.047

CCNS(=O)(=O)c1cccc(CC)c1

- 1: C1-C2-N3-S4 -171°; C2-N3-S4-O5 -176°; N3-S4-C7-C8 -86°; C10-C11-C12-C13 -91° | 0.000
- 2: C1-C2-N3-S4 171°; C2-N3-S4-O5 176°; N3-S4-C7-C8 86°; C10-C11-C12-C13 95° | 0.000
- 3: C1-C2-N3-S4 -171°; C2-N3-S4-O5 53°; N3-S4-C7-C8 92°; C10-C11-C12-C13 92° | 0.001
- 4: C1-C2-N3-S4 171°; C2-N3-S4-O5 -53°; N3-S4-C7-C8 -92°; C10-C11-C12-C13 86° | 0.004
- 5: C1-C2-N3-S4 -176°; C2-N3-S4-O5 -164°; N3-S4-C7-C8 -109°; C10-C11-C12-C13 91° | 0.041